Electron affinities of radicals (computed, isolated molecules, 298.15 K, ±2 kJ/mol):

radical: anion; electron affinity (kJ/mol)
CC(C)(C)N1CC(C[O])CC1=O: CC(C)(C)N1CC(C[O-])CC1=O; 224.3
CC(C)(C)N1CC(CO)[CH]C1=O: CC(C)(C)N1CC(CO)[CH-]C1=O; 175.6
CC(C)(C)N1CC(F)[CH]C1=O: CC(C)(C)N1CC(F)[CH-]C1=O; 208.6
CC(C)(C)N1CC([O])CC1=O: CC(C)(C)N1CC([O-])CC1=O; 235.6
CC(C)(C)N1CC(O)[CH]C1=O: CC(C)(C)N1CC(O)[CH-]C1=O; 197.3
CC(C)(C)N1CC([N+](=O)[O-])[CH]C1=O: CC(C)(C)N1CC([N+](=O)[O-])[CH-]C1=O; 234.2